Computed electron affinities of radicals (gas phase, 298.15 K, ±2 kJ/mol)

radical: anion, electron affinity (kJ/mol)
O=C(O)[CH]c1cccnc1: O=C(O)[CH-]c1cccnc1, 222.0
[O]C(=O)Cc1cccnc1: O=C([O-])Cc1cccnc1, 361.3